**Conformers (calculated, isolated molecules, atoms numbered as in the SMILES, hydrogens last, ±0.4 kJ/mol)**

CC(=O)OC[C@H](C)C(N)=O:

conformer: shape | energy above the lowest (kJ/mol)
1: C1-C2-O4-C5 -180°; C2-O4-C5-C6 -77°; O4-C5-C6-C7 -91°; C5-C6-C8-N9 -71°; C6-C8-N9-H20 174°; hydrogen bond N9-H···O3 2.18 Å | 0.0
2: C1-C2-O4-C5 -176°; C2-O4-C5-C6 -117°; O4-C5-C6-C7 -172°; C5-C6-C8-N9 26°; C6-C8-N9-H20 -178°; hydrogen bond N9-H···O3 2.06 Å | 3.1
3: C1-C2-O4-C5 175°; C2-O4-C5-C6 117°; O4-C5-C6-C7 59°; C5-C6-C8-N9 -23°; C6-C8-N9-H20 20°; hydrogen bond N9-H···O3 2.04 Å | 4.6
4: C1-C2-O4-C5 -180°; C2-O4-C5-C6 178°; O4-C5-C6-C7 -167°; C5-C6-C8-N9 -67°; C6-C8-N9-H20 17° | 5.7

CC(=O)OC[C@H](C)F:

1: C1-C2-O4-C5 -180°; C2-O4-C5-C6 81°; O4-C5-C6-C7 -176° | 0.0
2: C1-C2-O4-C5 180°; C2-O4-C5-C6 -179°; O4-C5-C6-C7 -173° | 1.9
3: C1-C2-O4-C5 -180°; C2-O4-C5-C6 -100°; O4-C5-C6-C7 53° | 2.1
4: C1-C2-O4-C5 -179°; C2-O4-C5-C6 -179°; O4-C5-C6-C7 52° | 2.7
5: C1-C2-O4-C5 177°; C2-O4-C5-C6 -110°; O4-C5-C6-C7 -176° | 4.9

CC(=O)OC[C@H](C)N[N+](=O)[O-]:

1: C1-C2-O4-C5 -176°; C2-O4-C5-C6 -93°; O4-C5-C6-C7 -164°; C5-C6-N8-N9 -148°; C6-N8-N9-O10 161°; hydrogen bond N8-H···O3 2.01 Å | 0.0
2: C1-C2-O4-C5 -175°; C2-O4-C5-C6 80°; O4-C5-C6-C7 175°; C5-C6-N8-N9 -77°; C6-N8-N9-O10 152° | 1.6
3: C1-C2-O4-C5 177°; C2-O4-C5-C6 76°; O4-C5-C6-C7 30°; C5-C6-N8-N9 -171°; C6-N8-N9-O10 -159°; hydrogen bond N8-H···O3 2.02 Å | 3.1
4: C1-C2-O4-C5 -178°; C2-O4-C5-C6 -179°; O4-C5-C6-C7 63°; C5-C6-N8-N9 -63°; C6-N8-N9-O10 -29° | 3.4
5: C1-C2-O4-C5 -179°; C2-O4-C5-C6 -106°; O4-C5-C6-C7 64°; C5-C6-N8-N9 -173°; C6-N8-N9-O10 -153° | 4.0

CC(=O)OC[C@H](C)O:

1: C1-C2-O4-C5 179°; C2-O4-C5-C6 180°; O4-C5-C6-C7 179°; C5-C6-O8-H18 -54° | 0.0
2: C1-C2-O4-C5 -176°; C2-O4-C5-C6 -77°; O4-C5-C6-C7 -151°; C5-C6-O8-H18 -37°; hydrogen bond O8-H···O3 1.91 Å | 0.5
3: C1-C2-O4-C5 177°; C2-O4-C5-C6 90°; O4-C5-C6-C7 61°; C5-C6-O8-H18 -26°; hydrogen bond O8-H···O3 2.08 Å | 1.0
4: C1-C2-O4-C5 -180°; C2-O4-C5-C6 -84°; O4-C5-C6-C7 -65°; C5-C6-O8-H18 -70° | 5.7
5: C1-C2-O4-C5 -180°; C2-O4-C5-C6 81°; O4-C5-C6-C7 -174°; C5-C6-O8-H18 -174° | 7.7

CC(=O)OC[C@H](C)S:

1: C1-C2-O4-C5 -179°; C2-O4-C5-C6 -83°; O4-C5-C6-C7 -62°; C5-C6-S8-H18 -66° | 0.0
2: C1-C2-O4-C5 180°; C2-O4-C5-C6 83°; O4-C5-C6-C7 -178°; C5-C6-S8-H18 -52° | 0.7
3: C1-C2-O4-C5 -179°; C2-O4-C5-C6 -80°; O4-C5-C6-C7 -56°; C5-C6-S8-H18 71° | 0.9
4: C1-C2-O4-C5 -180°; C2-O4-C5-C6 179°; O4-C5-C6-C7 -175°; C5-C6-S8-H18 -56° | 1.1
5: C1-C2-O4-C5 180°; C2-O4-C5-C6 176°; O4-C5-C6-C7 -61°; C5-C6-S8-H18 66° | 2.1

CC(=O)OC[C@H](C)[N+](=O)[O-]:

1: C1-C2-O4-C5 -178°; C2-O4-C5-C6 79°; O4-C5-C6-C7 178°; C5-C6-N8-O9 -119° | 0.0
2: C1-C2-O4-C5 177°; C2-O4-C5-C6 -179°; O4-C5-C6-C7 180°; C5-C6-N8-O9 50° | 3.1
3: C1-C2-O4-C5 179°; C2-O4-C5-C6 -101°; O4-C5-C6-C7 60°; C5-C6-N8-O9 -64° | 5.3
4: C1-C2-O4-C5 -177°; C2-O4-C5-C6 -81°; O4-C5-C6-C7 -66°; C5-C6-N8-O9 -154° | 7.7
5: C1-C2-O4-C5 -180°; C2-O4-C5-C6 -179°; O4-C5-C6-C7 -67°; C5-C6-N8-O9 -118° | 9.7